Isomers, calculated (isolated molecules, 298.15 K)

C12H14BrF3N2O4S2 (±1.4 kJ/mol):

| isomer | ΔH relative to the lowest isomer listed (kJ/mol) |
| --- | --- |
| C[C@]1(N(C(=O)c2occc2S(C)(=O)=O)C(F)(F)F)NCC[C@H](Br)S1 | 0 |
| C[C@]1(N(C(=O)c2occc2S(C)(=O)=O)C(F)(F)F)NCC[C@@H](Br)S1 | 13 |

C17H28BrNO4 (±1.4 kJ/mol):

| isomer | ΔH relative to the lowest isomer listed (kJ/mol) |
| --- | --- |
| CC[C@H]1[C@H]([N+](=O)[O-])C[C@@H](Br)[C@H](C)[C@@H]2CCCCC[C@@]21C(=O)OC | 0 |
| CC[C@H]1[C@H]([N+](=O)[O-])C[C@H](Br)[C@H](C)[C@@H]2CCCCC[C@@]21C(=O)OC | 1 |
| CC[C@H]1[C@H]([N+](=O)[O-])C[C@@H](Br)[C@@H](C)[C@H]2CCCCC[C@@]12C(=O)OC | 9 |
| CC[C@H]1[C@H]([N+](=O)[O-])C[C@H](Br)[C@@H](C)[C@@H]2CCCCC[C@@]21C(=O)OC | 10 |

C13H23NS (±3 kJ/mol):

| isomer | ΔH relative to the lowest isomer listed (kJ/mol) |
| --- | --- |
| C1CC[C@H]2S[C@H]3CCNC[C@@H]3CC[C@@H]2C1 | 0 |
| C1CN[C@H]2[C@H](C1)CC[C@H]1CCSCC[C@@H]12 | 5 |
| C1CC[C@H]2CN[C@H]3CSCC[C@@H]3[C@H]2CC1 | 9 |
| C1C[C@H]2CCNCC[C@@]23CCCS[C@H]3C1 | 23 |
| C1CCS[C@H]2CCC[C@@H]3CNC[C@@]32CC1 | 50 |
| C1C[C@H]2CNCC[C@H]3CCSCC[C@]32C1 | 65 |
| C=C[C@H]1CN[C@H]2C[C@H](C(C)(C)CC)S[C@@H]12 | 68 |
| C1CC[C@H]2C[C@@H](SC[C@H]3CN3)CC[C@@H]2C1 | 81 |

C8H12N2O4 (±1 kJ/mol):

| isomer | ΔH relative to the lowest isomer listed (kJ/mol) |
| --- | --- |
| O=[N+]([O-])[C@H]1C[C@@H]2OCC[C@@H]2[C@@H]1/C=N/O | 0 |
| O=[N+]([O-])[C@H]1C[C@H]2OCC[C@H]2[C@H]1/C=N\O | 10 |
| O=[N+]([O-])[C@H]1C[C@H]2OCC[C@@H]2[C@H]1/C=N/O | 56 |
| O=[N+]([O-])[C@H]1C[C@@H]2OCC[C@H]2[C@H]1/C=N\O | 61 |